Computed tautomers (gas phase, 298.15 K, ±0.6 kcal/mol):

tautomer A	tautomer B	ΔH (A to B) (kcal/mol)	ΔG (A to B) (kcal/mol)	B at equilibrium (%)
COC(=O)C=CC(=O)OC=C(O)OC	COC(=O)C=CC(=O)OCC(=O)OC	-28.9	-28.8	>99